# Calculated tautomeric equilibria (gas phase, 298.15 K, ±0.03 eV)

| tautomer A | tautomer B | ΔH (A to B) (eV) | ΔG (A to B) (eV) |
| --- | --- | --- | --- |
| COC(=O)c1cnc(C(C)=O)cn1 | C=C(O)c1cnc(C(=O)OC)cn1 | 0.329 | 0.367 |
| COC(=O)c1cnc(C(C)C)cn1 | COC(=O)C1=CNC(=C(C)C)C=N1 | 0.749 | 0.720 |
| COC(=O)c1cnc(C(C)C)cn1 | COC(=O)C1C=NC(=C(C)C)C=N1 | 1.016 | 1.006 |
| COC(=O)c1cnc(C(C)C)cn1 | COC(O)=c1cnc(=C(C)C)cn1 | 1.569 | 1.544 |
| COC(=O)c1cnc(C2CC2)cn1 | COC(=O)C1C=NC(=C2CC2)C=N1 | 1.646 | 1.628 |
| COC(=O)c1cnc(C2CC2)cn1 | COC(=O)C1=CNC(=C2CC2)C=N1 | 1.267 | 1.235 |
| COC(=O)c1cnc(C2CC2)cn1 | COC(O)=c1cnc(=C2CC2)cn1 | 1.893 | 1.875 |
| COC(=O)c1cnc(Cc2ccccc2)cn1 | COC(=O)C1=CNC(=Cc2ccccc2)C=N1 | 0.552 | 0.555 |
| COC(=O)c1cnc(Cc2ccccc2)cn1 | COC(O)=c1cnc(=Cc2ccccc2)cn1 | 1.155 | 1.157 |
| COC(=O)c1cnc(Cc2ccccc2)cn1 | COC(=O)C1C=NC(=Cc2ccccc2)C=N1 | 0.972 | 0.977 |
| COC(=O)c1cnc(NC(C)=O)cn1 | C=C(O)N=c1cnc(C(=O)OC)c[nH]1 | 1.368 | 1.411 |
| COC(=O)c1cnc(NC(C)=O)cn1 | C=C(O)Nc1cnc(C(=O)OC)cn1 | 0.910 | 0.953 |
| COC(=O)c1cnc(NC(C)=O)cn1 | COC(=O)c1c[nH]c(=NC(C)=O)cn1 | 0.359 | 0.388 |
| COC(=O)c1cnc(NC(C)=O)cn1 | COC(O)=C1C=NC(=NC(C)=O)C=N1 | 1.560 | 1.568 |